Calculated conformers (isolated molecules, atoms numbered as in the SMILES, hydrogens last, machine-learned potential, ±0.4 kJ/mol)

**C=C[C@@H]1N[C@H](Cl)CC[C@@]1(C(=O)NCNC)C(=O)OC**

conformer,shape,ΔE (kJ/mol)
1,C1-C2-C3-N4 -113°; C8-C9-C10-O11 -10°; C9-C10-N12-C13 -180°; C10-N12-C13-N14 74°; N12-C13-N14-C15 179°; C2 on C3 axial; Cl6 on C5 axial; C10 on C9 equatorial; C16 on C9 axial; hydrogen bond N12-H···O17 2.15 Å,0.0
2,C1-C2-C3-N4 -122°; C8-C9-C10-O11 172°; C9-C10-N12-C13 172°; C10-N12-C13-N14 -108°; N12-C13-N14-C15 75°; C2 on C3 axial; Cl6 on C5 axial; C10 on C9 equatorial; C16 on C9 axial,9.8
3,C1-C2-C3-N4 -147°; C8-C9-C10-O11 4°; C9-C10-N12-C13 178°; C10-N12-C13-N14 -65°; N12-C13-N14-C15 -55°; C2 on C3 equatorial; Cl6 on C5 equatorial; C10 on C9 axial; C16 on C9 equatorial,13.1
4,C1-C2-C3-N4 -129°; C8-C9-C10-O11 -85°; C9-C10-N12-C13 -175°; C10-N12-C13-N14 70°; N12-C13-N14-C15 178°; C2 on C3 equatorial; Cl6 on C5 equatorial; C10 on C9 axial; C16 on C9 equatorial; hydrogen bond N4-H···O11 2.10 Å; hydrogen bond N12-H···O17 1.87 Å,14.7

**COC(=O)c1cc(CO)ccc1C(N)=O**

conformer,shape,ΔE (kJ/mol)
1,C1-O2-C3-O4 1°; O2-C3-C5-C6 42°; C6-C7-C8-O9 -40°; C7-C8-O9-H22 -59°; C11-C12-C13-N14 147°; hydrogen bond N14-H···O4 1.84 Å,0.0
2,C1-O2-C3-O4 1°; O2-C3-C5-C6 42°; C6-C7-C8-O9 6°; C7-C8-O9-H22 -178°; C11-C12-C13-N14 145°; hydrogen bond N14-H···O4 1.85 Å,2.2
3,C1-O2-C3-O4 -8°; O2-C3-C5-C6 139°; C6-C7-C8-O9 143°; C7-C8-O9-H22 -62°; C11-C12-C13-N14 -51°,2.6
4,C1-O2-C3-O4 1°; O2-C3-C5-C6 41°; C6-C7-C8-O9 160°; C7-C8-O9-H22 173°; C11-C12-C13-N14 146°; hydrogen bond N14-H···O4 1.84 Å,3.7
5,C1-O2-C3-O4 -9°; O2-C3-C5-C6 137°; C6-C7-C8-O9 -177°; C7-C8-O9-H22 -177°; C11-C12-C13-N14 -48°,4.6